# Computed electron affinities of radicals (isolated molecules, 298.15 K, ±0.02 eV)

radical: anion | electron affinity (eV)
- N#C[CH]C1C=CCCC1C(F)F: N#C[CH-]C1C=CCCC1C(F)F | 1.891